# Calculated reaction thermochemistry (gas phase, 298.15 K, ±0.6 kcal/mol)

| reaction | type | ΔH (kcal/mol) | Gibbs energy of reaction (kcal/mol) |
| --- | --- | --- | --- |
| CC(=O)NCC(N)CN + O (water) → CC(=O)O (acetic acid) + NCC(N)CN | hydrolysis of the C(=O)-N bond | 8.3 | 6.8 |
| CC(=O)NCC(N)CN + ClCl (chlorine) → CC(=O)NC(Cl)C(N)CN + Cl (hydrogen chloride) | chlorination of a saturated carbon | -32.5 | -32.4 |
| CC(=O)NCC(N)CN + C (methane) → CC(N)CN + CNC(C)=O (N-methylacetamide) | exchange of groups with methane | 7.1 | 3.3 |
| CC(=O)NCC(N)CN + ClCl (chlorine) → CC(=O)NCC(N)C(N)Cl + Cl (hydrogen chloride) | chlorination of a saturated carbon | -34.8 | -34.8 |